Computed conformers of C1CCCC(O[C@@H]2CCC[C@@H]3CCCC[C@H]3C2)CC1 (gas phase, atoms numbered as in the SMILES, hydrogens last, ±0.004 eV):

{"conformer": "1", "shape": "C4-C5-O6-C7 -148°; C5-O6-C7-C8 -153°; C10 on C11 equatorial; C17 on C16 equatorial", "delta_e_ev": 0.000}
{"conformer": "2", "shape": "C4-C5-O6-C7 148°; C5-O6-C7-C8 -85°", "delta_e_ev": 0.116}
{"conformer": "3", "shape": "C4-C5-O6-C7 -129°; C5-O6-C7-C8 62°; C10 on C11 equatorial; C17 on C16 equatorial", "delta_e_ev": 0.121}
{"conformer": "4", "shape": "C4-C5-O6-C7 -131°; C5-O6-C7-C8 64°; C10 on C11 equatorial; C17 on C16 equatorial", "delta_e_ev": 0.133}
{"conformer": "5", "shape": "C4-C5-O6-C7 -178°; C5-O6-C7-C8 -170°", "delta_e_ev": 0.148}